Molecules in contact, computed (gas phase, best geometry found, against the relaxed molecules far apart, machine-learned potential, ±0.1 kcal/mol):

pair: binding energy (kcal/mol)
- O=COCS with tetrahydrofuran (C1CCOC1): 3.1